**Calculated electron affinities of radicals (isolated molecules, 298.15 K, ±2 kJ/mol)**

radical: anion; electron affinity (kJ/mol)
COC(=O)CC(O)=C[CH]C#N: COC(=O)CC(O)=C[CH-]C#N; 152
CC([CH]C#N)N(C)C: CC([CH-]C#N)N(C)C; 154
CC(=O)N[CH]C(=O)NCCO: CC(=O)N[CH-]C(=O)NCCO; 163
N[CH]S(=O)(=O)NCCO: N[CH-]S(=O)(=O)NCCO; 171
C#C[CH]C(=O)N(C)CC1CC1: C#C[CH-]C(=O)N(C)CC1CC1; 185
O=C(O)[CH]C=CS: O=C(O)[CH-]C=CS; 193
COC(=O)[CH]C(O)=CCC#N: COC(=O)[CH-]C(O)=CCC#N; 227
[CH2]C(=O)NCC(=O)NCCO: [CH2-]C(=O)NCC(=O)NCCO; 227
CC(=O)c1cocc1C[O]: CC(=O)c1cocc1C[O-]; 233
[CH2]C(=O)c1cocc1CO: [CH2-]C(=O)c1cocc1CO; 242
COC(=O)CC([O])=CCC#N: COC(=O)CC([O-])=CCC#N; 252
C#CC1=NC(CC)=C[N]1: C#Cc1nc(CC)c[n-]1; 263
CC(=O)NCC(=O)NCC[O]: CC(=O)NCC(=O)NCC[O-]; 269
O=C(O)CC=C[S]: O=C(O)CC=C[S-]; 290
[C]#CCC=[N+](C)[O-]: [C-]#CCC=[N+](C)[O-]; 303
NCS(=O)(=O)NCC[O]: NCS(=O)(=O)NCC[O-]; 306
[C]#Cc1nc(CC)c[nH]1: [C-]#Cc1nc(CC)c[nH]1; 307
NCS(=O)(=O)[N]CCO: NCS(=O)(=O)[N-]CCO; 318
[C]#CCC(Cl)CCC(C)(C)C: [C-]#CCC(Cl)CCC(C)(C)C; 318
[C]#CCC(=O)N(C)CC1CC1: [C-]#CCC(=O)N(C)CC1CC1; 322
CC(=O)NCC(=O)[N]CCO: CC(=O)NCC(=O)[N-]CCO; 326
CC(=O)[N]CC(=O)NCCO: CC(=O)[N-]CC(=O)NCCO; 337